Reaction thermochemistry, computed (isolated molecules, 298.15 K, ±0.03 to 0.06 eV)

reaction: type, reaction enthalpy (eV)
c1cc2ncnc(N(CCc3nnns3)Cc3nnno3)c2nn1 + chlorine (ClCl) ⇌ ClC(CN(Cc1nnno1)c1ncnc2ccnnc12)c1nnns1 + hydrogen chloride (Cl): chlorination of a saturated carbon, -1.067
c1cc2ncnc(N(CCc3nnns3)Cc3nnno3)c2nn1 + chlorine (ClCl) ⇌ ClC(c1nnno1)N(CCc1nnns1)c1ncnc2ccnnc12 + hydrogen chloride (Cl): chlorination of a saturated carbon, -0.922
c1cc2ncnc(N(CCc3nnns3)Cc3nnno3)c2nn1 + nitric acid (O[N+](=O)[O-]) ⇌ O=[N+]([O-])c1cnnc2c(N(CCc3nnns3)Cc3nnno3)ncnc12 + water (O): nitration of the aromatic ring with nitric acid, -0.851
c1cc2ncnc(N(CCc3nnns3)Cc3nnno3)c2nn1 + nitric acid (O[N+](=O)[O-]) ⇌ O=[N+]([O-])c1cc2ncnc(N(CCc3nnns3)Cc3nnno3)c2nn1 + water (O): nitration of the aromatic ring with nitric acid, -1.014
c1cc2ncncc2nn1 + nitric acid (O[N+](=O)[O-]) ⇌ O=[N+]([O-])c1cc2ncncc2nn1 + water (O): nitration of the aromatic ring with nitric acid, -1.018
c1cc2ncncc2nn1 + chlorine (ClCl) ⇌ Clc1ncc2nnccc2n1 + hydrogen chloride (Cl): chlorination of the aromatic ring, -1.270
c1cc2ncncc2nn1 + nitric acid (O[N+](=O)[O-]) ⇌ O=[N+]([O-])c1ncnc2ccnnc12 + water (O): nitration of the aromatic ring with nitric acid, -0.916
c1cc2ncncc2nn1 + chlorine (ClCl) ⇌ Clc1cc2ncncc2nn1 + hydrogen chloride (Cl): chlorination of the aromatic ring, -1.219
c1cc2ncoc2cn1 + nitric acid (O[N+](=O)[O-]) ⇌ O=[N+]([O-])c1nccc2ncoc12 + water (O): nitration of the aromatic ring with nitric acid, -1.067
c1cc2ncoc2cn1 + chlorine (ClCl) ⇌ Clc1cncc2ocnc12 + hydrogen chloride (Cl): chlorination of the aromatic ring, -1.164
c1cc2ncoc2cn1 + nitric acid (O[N+](=O)[O-]) ⇌ O=[N+]([O-])c1cc2ncoc2cn1 + water (O): nitration of the aromatic ring with nitric acid, -1.205
c1cc2ncoc2cn1 + chlorine (ClCl) ⇌ Clc1nccc2ncoc12 + hydrogen chloride (Cl): chlorination of the aromatic ring, -1.273
c1cc2nnc3c(c2cn1)CCC3 + nitric acid (O[N+](=O)[O-]) ⇌ O=[N+]([O-])c1nccc2nnc3c(c12)CCC3 + water (O): nitration of the aromatic ring with nitric acid, -1.115
c1cc2nnc3c(c2cn1)CCC3 + chlorine (ClCl) ⇌ ClC1CCc2c1nnc1ccncc21 + hydrogen chloride (Cl): chlorination of a saturated carbon, -1.262
c1cc2nnc3c(c2cn1)CCC3 + chlorine (ClCl) ⇌ ClC1CCc2nnc3ccncc3c21 + hydrogen chloride (Cl): chlorination of a saturated carbon, -1.260
c1cc2nnc3c(c2cn1)CCC3 + chlorine (ClCl) ⇌ Clc1nccc2nnc3c(c12)CCC3 + hydrogen chloride (Cl): chlorination of the aromatic ring, -1.297
c1cc2nnsc2c(CCC2CCCCSC2)n1 + chlorine (ClCl) ⇌ ClC1SCCCCC1CCc1nccc2nnsc12 + hydrogen chloride (Cl): chlorination of a saturated carbon, -1.203
c1cc2nnsc2c(CCC2CCCCSC2)n1 + chlorine (ClCl) ⇌ Clc1cc2nnsc2c(CCC2CCCCSC2)n1 + hydrogen chloride (Cl): chlorination of the aromatic ring, -1.242
c1cc2nnsc2c(CCC2CCCCSC2)n1 + chlorine (ClCl) ⇌ Clc1cnc(CCC2CCCCSC2)c2snnc12 + hydrogen chloride (Cl): chlorination of the aromatic ring, -1.037
c1cc2nnsc2c(CCC2CCCCSC2)n1 + methane (C) ⇌ CC1CCCCSC1 + CCc1nccc2nnsc12: exchange of groups with methane, 0.150